**Interaction energies of c1ccccc1 and O=c1cc[nH]c(=O)[nH]1, C···H (calculated, gas phase, molecules kept rigid in the shapes that they have in contact, zero with the same shapes far apart, ±0.004 eV)**

{"distance_angstrom": 2.03, "energy_ev": -0.163}
{"distance_angstrom": 2.23, "energy_ev": -0.265}
{"distance_angstrom": 2.43, "energy_ev": -0.289}
{"distance_angstrom": 2.63, "energy_ev": -0.275}
{"distance_angstrom": 2.83, "energy_ev": -0.246}
{"distance_angstrom": 3.13, "energy_ev": -0.196}
{"distance_angstrom": 3.43, "energy_ev": -0.152}
{"distance_angstrom": 3.93, "energy_ev": -0.098}
{"distance_angstrom": 4.43, "energy_ev": -0.062}
{"distance_angstrom": 5.43, "energy_ev": -0.027}
{"distance_angstrom": 6.43, "energy_ev": -0.012}
{"distance_angstrom": 8.43, "energy_ev": -0.003}